# Calculated enthalpies of homolysis (gas phase, 298.15 K, ±0.5 kcal/mol)

## C=CCC(=O)CC(O)C(C)=O

bond: radicals formed, enthalpy of homolysis (kcal/mol)
C-C: [CH]=C + [CH2]C(=O)CC(O)C(C)=O, 94.5
C-C: [CH2]C=C + CC(=O)C(O)C[C]=O, 70.8
C-C: C=CC[C]=O + [CH2]C(O)C(C)=O, 85.1
C-C: [CH2]C(=O)CC=C + CC(=O)[CH]O, 67.2
C-O: C=CCC(=O)C[CH]C(C)=O + [OH], 89.8
C-C: C=CCC(=O)C[CH]O + C[C]=O, 80.1
C-C: C=CCC(=O)CC(O)[C]=O + [CH3], 86.8
C-H: [CH]=CCC(=O)CC(O)C(C)=O + [H], 111.9
C-H: C=[C]CC(=O)CC(O)C(C)=O + [H], 108.7
C-H: C=C[CH]C(=O)CC(O)C(C)=O + [H], 81.6
C-H: C=CCC(=O)[CH]C(O)C(C)=O + [H], 92.6
C-H: C=CCC(=O)C[C](O)C(C)=O + [H], 81.5
O-H: C=CCC(=O)CC([O])C(C)=O + [H], 107.0
C-H: [CH2]C(=O)C(O)CC(=O)CC=C + [H], 96.2

## NCc1nc(F)co1

C-N: [NH2] + [CH2]c1nc(F)co1, 72.4
C-C: [CH2]N + Fc1co[c]n1, 106.1
C-F: NCc1n[c]co1 + [F], 129.3
N-H: [NH]Cc1nc(F)co1 + [H], 101.3
C-H: N[CH]c1nc(F)co1 + [H], 78.2
C-H: NCc1nc(F)[c]o1 + [H], 123.3

## CON1CCC(Cl)CC1=O

C-O: [CH3] + [O]N1CCC(Cl)CC1=O, 59.5
N-O: C[O] + O=C1CC(Cl)CC[N]1, 60.4
C-Cl: CON1CC[CH]CC1=O + [Cl], 84.5
C-H: [CH2]ON1CCC(Cl)CC1=O + [H], 99.3
C-H: CON1[CH]CC(Cl)CC1=O + [H], 92.4
C-H: CON1C[CH]C(Cl)CC1=O + [H], 99.7
C-H: CON1CC[C](Cl)CC1=O + [H], 96.7
C-H: CON1CCC(Cl)[CH]C1=O + [H], 94.6